Vibrations, calculated (isolated molecules, harmonic):

**C(=N\[C@]12Nc3ncsc3[C@@H]1CCS2)/N1CCCCC1, C13H18N4S2**

Vibrational wavenumbers, cm⁻¹: 14, 31, 42, 66, 92, 115, 176, 189, 215, 227, 264, 271, 284, 315, 347, 385, 434, 440, 447, 461, 496, 510, 526, 553, 579, 595, 632, 661, 685, 700, 768, 778, 796, 817, 819, 827, 839, 863, 876, 877, 912, 958, 968, 977, 1000, 1008, 1028, 1042, 1049, 1061, 1081, 1084, 1140, 1152, 1165, 1181, 1192, 1207, 1239, 1266, 1270, 1284, 1286, 1292, 1299, 1316, 1319, 1356, 1360, 1380, 1381, 1388, 1391, 1402, 1406, 1423, 1453, 1476, 1484, 1485, 1488, 1490, 1495, 1504, 1507, 1550, 1693, 3007, 3018, 3024, 3028, 3030, 3036, 3069, 3072, 3077, 3082, 3084, 3089, 3100, 3116, 3134, 3139, 3234, 3544
Zero-point energy: 8.355 eV
Entropy at 298.15 K (vibrations below 60 cm^-1 counted as 60): 544.1 J/(mol K)
Rotational constants (GHz): 0.489, 0.221, 0.186

**CN(/C=C/c1ccccc1)CN, C10H14N2**

Vibrational wavenumbers, cm⁻¹: 35, 56, 94, 110, 155, 229, 241, 288, 288, 325, 357, 411, 464, 502, 511, 553, 626, 633, 705, 760, 807, 825, 852, 868, 904, 913, 926, 964, 984, 1000, 1016, 1050, 1079, 1100, 1102, 1148, 1171, 1186, 1200, 1228, 1244, 1318, 1336, 1356, 1375, 1380, 1403, 1426, 1457, 1483, 1493, 1494, 1525, 1534, 1623, 1650, 1669, 1693, 2981, 3066, 3082, 3119, 3128, 3155, 3170, 3177, 3180, 3188, 3194, 3208, 3509, 3598
Zero-point energy: 6.130 eV
Entropy at 298.15 K (vibrations below 60 cm^-1 counted as 60): 447.5 J/(mol K)
Rotational constants (GHz): 2.413, 0.388, 0.367

**C/C=C/[C@H](O)c1ccncc1, C9H11NO**

Vibrational wavenumbers, cm⁻¹: 25, 56, 115, 173, 210, 220, 239, 301, 320, 378, 385, 436, 506, 560, 636, 677, 754, 800, 820, 872, 894, 943, 983, 995, 1006, 1008, 1055, 1070, 1090, 1102, 1124, 1155, 1210, 1227, 1244, 1268, 1288, 1324, 1360, 1375, 1413, 1421, 1442, 1490, 1500, 1531, 1611, 1649, 1722, 3002, 3036, 3099, 3122, 3138, 3148, 3170, 3173, 3190, 3227, 3845
Zero-point energy: 4.967 eV
Entropy at 298.15 K (vibrations below 60 cm^-1 counted as 60): 424.4 J/(mol K)
Rotational constants (GHz): 2.104, 0.637, 0.523

**C/C=C\[C@H](O)c1ccncc1, C9H11NO**

Vibrational wavenumbers, cm⁻¹: 24, 32, 114, 139, 198, 232, 250, 288, 360, 384, 397, 507, 511, 565, 649, 676, 745, 758, 815, 873, 893, 933, 982, 1003, 1005, 1008, 1011, 1066, 1087, 1091, 1114, 1148, 1209, 1226, 1244, 1266, 1285, 1329, 1362, 1405, 1417, 1440, 1445, 1492, 1501, 1531, 1611, 1649, 1712, 3034, 3041, 3097, 3133, 3147, 3166, 3169, 3172, 3187, 3227, 3845
Zero-point energy: 4.972 eV
Entropy at 298.15 K (vibrations below 60 cm^-1 counted as 60): 423.7 J/(mol K)
Rotational constants (GHz): 2.113, 0.696, 0.561